Computed positions (Å) and forces (eV/Å, ±0.009), a distorted molecule. Atoms in the order of the SMILES, hydrogens last

O=C(CCl)CC1CC1

Energy above the relaxed shape: 0.960 eV

17
positions, forces
O 0.213 1.076 -2.624 -0.557 1.491 -3.158
C 0.539 0.790 -1.532 -0.774 -2.591 2.087
C 1.664 -0.178 -1.356 1.755 0.125 -0.914
Cl 2.794 0.457 -0.174 0.705 0.287 0.969
C -0.339 1.024 -0.368 1.330 3.568 2.839
C -0.945 -0.135 0.278 -2.471 -2.031 -2.487
C -0.320 -1.089 1.217 0.672 1.268 0.426
C -1.380 -0.147 1.680 -3.283 -4.345 -1.210
H 1.419 -1.192 -1.026 -0.341 0.377 -0.367
H 2.251 -0.132 -2.296 -0.661 -0.603 0.444
H -1.057 1.847 -0.580 0.197 -0.859 -0.178
H 0.278 1.470 0.486 -0.257 -0.206 -1.160
H -1.651 -0.609 -0.434 0.279 0.040 0.646
H -0.480 -2.119 1.189 -0.551 -1.265 -0.286
H 0.636 -0.830 1.558 1.356 0.236 0.327
H -1.141 0.628 2.235 1.284 3.463 2.698
H -2.359 -0.653 1.971 1.317 1.041 -0.676

Bond to hydrogen, length, relaxed length, force on H away from its neighbour:
C3–H9 1.094 1.087 -0.384
C3–H10 1.109 1.084 -0.751
C5–H11 1.113 1.089 -0.729
C5–H12 1.144 1.091 -1.085
C6–H13 1.109 1.083 -0.609
C7–H14 1.043 1.079 1.342
C7–H15 1.048 1.080 1.402
C8–H16 0.983 1.079 4.567
C8–H17 1.140 1.079 -1.766